Computed enthalpies of isomers (gas phase, 298.15 K)

C8H10ClFO (±0.5 kcal/mol)

{"isomer": "CC(C)(C)c1oc(Cl)cc1F", "enthalpy_above_the_lowest_of_these_kcal_per_mol": 5.8}
{"isomer": "FC[C@H](Cl)CCc1ccco1", "enthalpy_above_the_lowest_of_these_kcal_per_mol": 0.0}

C9H15ClO2 (±0.2 kcal/mol)

{"isomer": "CC(=O)O[C@@H]1CC[C@@H](CCl)CC1", "enthalpy_above_the_lowest_of_these_kcal_per_mol": 0.0}
{"isomer": "CC(=O)O[C@@H]1CC[C@H](CCl)CC1", "enthalpy_above_the_lowest_of_these_kcal_per_mol": 0.2}

C11H11NO4 (±0.3 kcal/mol)

{"isomer": "CC(=O)O/C=C\\C(=O)OCc1ccncc1", "enthalpy_above_the_lowest_of_these_kcal_per_mol": 2.2}
{"isomer": "CC(=O)O/C=C/C(=O)OCc1ccncc1", "enthalpy_above_the_lowest_of_these_kcal_per_mol": 0.0}